**Acidities of CCOc1nnc(O)s1, computed (isolated molecules, 298.15 K, machine-learned potential, ±0.5 kcal/mol)**

ion formed,atom,deprotonation enthalpy (kcal/mol)
CCOc1nnc([O-])s1,O,328.0